**Computed conformers (gas phase, atoms numbered as in the SMILES, hydrogens last, ±0.1 kcal/mol)**

**C[C@@H](N)C[S@](C)=O**

conformer: shape | relative energy (kcal/mol)
1: C1-C2-N3-H12 177°; C1-C2-C4-S5 163°; C2-C4-S5-C6 171°; hydrogen bond N3-H···O7 2.16 Å | 0.00
2: C1-C2-N3-H12 -161°; C1-C2-C4-S5 -179°; C2-C4-S5-C6 96°; hydrogen bond N3-H···O7 2.26 Å | 0.64
3: C1-C2-N3-H12 53°; C1-C2-C4-S5 168°; C2-C4-S5-C6 175°; hydrogen bond N3-H···O7 2.19 Å | 0.87
4: C1-C2-N3-H12 -55°; C1-C2-C4-S5 69°; C2-C4-S5-C6 177° | 1.45
5: C1-C2-N3-H12 64°; C1-C2-C4-S5 69°; C2-C4-S5-C6 175° | 1.97

18
C[C@@H](N)C[S@](C)=O conformer 1, 0.00 kcal/mol
C 1.833 0.709 -1.379
C 0.998 0.659 -0.111
N 0.333 1.945 0.073
C -0.069 -0.424 -0.221
S -0.721 -0.848 1.407
C -2.059 -1.890 0.821
O -1.352 0.377 1.968
H 2.373 -0.225 -1.533
H 2.563 1.517 -1.318
H 1.192 0.899 -2.239
H 1.659 0.395 0.728
H -0.272 1.909 0.885
H 1.021 2.670 0.229
H 0.349 -1.349 -0.626
H -0.891 -0.074 -0.848
H -2.602 -2.231 1.698
H -1.646 -2.742 0.283
H -2.709 -1.297 0.182

18
C[C@@H](N)C[S@](C)=O conformer 2, 0.64 kcal/mol
C 0.203 1.165 1.972
C 0.027 -0.016 1.033
N -1.337 -0.022 0.502
C 1.030 0.093 -0.109
S 0.887 -1.279 -1.307
C -0.174 -0.443 -2.492
O 0.061 -2.337 -0.660
H 1.225 1.221 2.344
H -0.033 2.095 1.455
H -0.463 1.071 2.830
H 0.249 -0.941 1.576
H -1.533 -0.953 0.149
H -1.990 0.154 1.254
H 0.903 1.030 -0.653
H 2.046 0.044 0.285
H -0.462 -1.193 -3.225
H -1.041 -0.035 -1.980
H 0.403 0.345 -2.975

18
C[C@@H](N)C[S@](C)=O conformer 3, 0.87 kcal/mol
C 0.903 1.465 1.696
C 0.295 1.182 0.333
N 1.268 1.514 -0.699
C -0.215 -0.264 0.280
S -1.251 -0.532 -1.172
C -1.487 -2.294 -0.935
O -0.387 -0.380 -2.373
H 0.183 1.300 2.496
H 1.759 0.811 1.871
H 1.249 2.496 1.739
H -0.565 1.843 0.194
H 2.143 1.040 -0.504
H 0.951 1.173 -1.599
H 0.618 -0.970 0.239
H -0.848 -0.489 1.142
H -2.064 -2.649 -1.785
H -0.514 -2.781 -0.912
H -2.038 -2.466 -0.012

18
C[C@@H](N)C[S@](C)=O conformer 4, 1.45 kcal/mol
C -0.553 -1.155 1.670
C 0.173 0.091 1.197
N 1.495 0.133 1.827
C 0.397 0.080 -0.309
S -1.159 0.265 -1.202
C -0.424 0.296 -2.839
O -1.643 1.640 -0.922
H -1.536 -1.239 1.209
H 0.030 -2.042 1.425
H -0.693 -1.125 2.751
H -0.435 0.970 1.436
H 1.396 0.082 2.833
H 1.950 1.016 1.627
H 1.023 0.923 -0.613
H 0.868 -0.855 -0.618
H 0.286 1.119 -2.888
H -1.235 0.459 -3.545
H 0.061 -0.657 -3.040

**O=C(O)C/C=C\[C@@H](O)Br**

1: O1-C2-O3-H10 2°; O1-C2-C4-C5 -98°; C2-C4-C5-C6 -92°; C5-C6-C7-O8 4°; C6-C7-O8-H16 56° | 0.00
2: O1-C2-O3-H10 -1°; O1-C2-C4-C5 92°; C2-C4-C5-C6 -84°; C5-C6-C7-O8 154°; C6-C7-O8-H16 -175° | 0.40
3: O1-C2-O3-H10 0°; O1-C2-C4-C5 -6°; C2-C4-C5-C6 -171°; C5-C6-C7-O8 158°; C6-C7-O8-H16 -180° | 0.55
4: O1-C2-O3-H10 0°; O1-C2-C4-C5 -8°; C2-C4-C5-C6 -156°; C5-C6-C7-O8 157°; C6-C7-O8-H16 -179° | 0.56
5: O1-C2-O3-H10 1°; O1-C2-C4-C5 32°; C2-C4-C5-C6 -72°; C5-C6-C7-O8 108°; C6-C7-O8-H16 -67°; hydrogen bond O8-H···O1 2.06 Å | 1.73

16
O=C(O)C/C=C\[C@@H](O)Br conformer 1, 0.00 kcal/mol
O -2.751 0.142 1.358
C -1.706 0.461 0.867
O -0.689 0.984 1.604
C -1.313 0.320 -0.581
C -0.492 -0.933 -0.768
C 0.835 -1.082 -0.720
C 1.890 -0.054 -0.483
O 1.492 1.221 -0.194
Br 3.037 -0.785 0.996
H -0.975 0.991 2.525
H -0.763 1.203 -0.893
H -2.232 0.240 -1.153
H -1.071 -1.830 -0.945
H 1.233 -2.076 -0.883
H 2.590 -0.005 -1.312
H 0.913 1.203 0.581

16
O=C(O)C/C=C\[C@@H](O)Br conformer 2, 0.40 kcal/mol
O 1.488 -0.922 1.395
C 1.726 0.086 0.780
O 2.449 1.099 1.293
C 1.227 0.391 -0.608
C -0.071 1.157 -0.529
C -1.266 0.584 -0.379
C -1.480 -0.875 -0.219
O -2.650 -1.079 0.479
Br -1.609 -1.709 -2.046
H 2.683 0.840 2.193
H 1.972 0.981 -1.136
H 1.087 -0.554 -1.128
H -0.013 2.234 -0.605
H -2.168 1.182 -0.357
H -0.630 -1.397 0.209
H -2.745 -2.018 0.658

16
O=C(O)C/C=C\[C@@H](O)Br conformer 3, 0.55 kcal/mol
O -1.941 0.187 -2.475
C -1.987 -0.301 -1.378
O -3.022 -1.055 -0.958
C -0.947 -0.162 -0.299
C 0.275 0.565 -0.765
C 1.402 0.667 -0.060
C 1.620 0.029 1.259
O 2.973 -0.103 1.481
Br 0.795 1.169 2.695
H -3.650 -1.086 -1.690
H -1.416 0.363 0.538
H -0.722 -1.162 0.077
H 0.199 1.062 -1.722
H 2.238 1.246 -0.428
H 1.074 -0.902 1.389
H 3.110 -0.518 2.337

16
O=C(O)C/C=C\[C@@H](O)Br conformer 4, 0.56 kcal/mol
O 1.828 2.523 -0.049
C 1.272 1.886 0.805
O 1.143 2.321 2.074
C 0.655 0.524 0.636
C 0.616 0.084 -0.792
C -0.240 -0.807 -1.293
C -1.331 -1.453 -0.528
O -2.302 -1.884 -1.405
Br -0.589 -3.012 0.500
H 1.575 3.184 2.112
H 1.251 -0.173 1.234
H -0.329 0.536 1.105
H 1.373 0.506 -1.438
H -0.173 -1.115 -2.328
H -1.729 -0.838 0.275
H -3.020 -2.282 -0.908